## Conformers of CC(=N)OCc1ccc(F)cc1 (computed, gas phase, atoms numbered as in the SMILES, hydrogens last, machine-learned potential, ±0.1 kcal/mol)

conformer	shape	energy above the lowest (kcal/mol)
1	C1-C2-O4-C5 177°; C2-O4-C5-C6 -84°; O4-C5-C6-C7 -76°	0.00
2	C1-C2-O4-C5 -176°; C2-O4-C5-C6 80°; O4-C5-C6-C7 69°	0.04
3	C1-C2-O4-C5 -179°; C2-O4-C5-C6 -178°; O4-C5-C6-C7 -89°	0.36
4	C1-C2-O4-C5 -180°; C2-O4-C5-C6 180°; O4-C5-C6-C7 102°	0.36
5	C1-C2-O4-C5 180°; C2-O4-C5-C6 -180°; O4-C5-C6-C7 89°	3.02